## Reaction enthalpies from bond strengths (calculated, isolated molecules, 298.15 K, bond dissociation enthalpies in kJ/mol, from a machine-learned potential, ±2 kJ/mol)

CC(C)(C)c1ccc(O)cc1 + hydrogen ([H][H]) → methane (C) + CC(C)c1ccc(O)cc1
Broken: C-C in CC(C)(C)c1ccc(O)cc1 317, H-H in hydrogen ([H][H]) 435
Formed: C-H in methane (C) 438, C-H in CC(C)c1ccc(O)cc1 363
ΔH = 752 - 801 = -49 kJ/mol

CC(C)(C)c1ccc(P(=O)(O)O)cc1 + chlorine (ClCl) → hydrogen chloride (Cl) + CC(C)(C)c1ccc(P(=O)(O)O)c(Cl)c1
Broken: H-C in CC(C)(C)c1ccc(P(=O)(O)O)cc1 472, Cl-Cl in chlorine (ClCl) 242
Formed: H-Cl in hydrogen chloride (Cl) 431, C-Cl in CC(C)(C)c1ccc(P(=O)(O)O)c(Cl)c1 402
ΔH = 714 - 833 = -119 kJ/mol

CC(C)(C)c1ccc([N+](=O)[O-])cc1 + hydrogen chloride (Cl) → CC(C)(Cl)c1ccc([N+](=O)[O-])cc1 + methane (C)
Broken: C-C in CC(C)(C)c1ccc([N+](=O)[O-])cc1 313, Cl-H in hydrogen chloride (Cl) 431
Formed: C-Cl in CC(C)(Cl)c1ccc([N+](=O)[O-])cc1 296, C-H in methane (C) 438
ΔH = 744 - 734 = 10 kJ/mol